Distorted molecules, calculated forces (eV/Å, ±0.009) and positions (Å). Atoms in the order of the SMILES, hydrogens last

C#CCC1=CCC[C@H]1CC#N:

Energy above the relaxed shape: 2.50 eV

Forces:
C1 3.24 3.34 2.00
C2 -2.54 -2.02 -2.31
C3 -2.90 -2.13 2.60
C4 6.06 4.56 -2.81
C5 -7.34 -5.74 3.59
C6 2.46 0.56 3.66
C7 -3.18 1.24 -2.37
C8 -3.33 0.19 -0.73
C9 -0.33 -0.04 -2.03
C10 9.51 2.41 11.39
N11 -7.83 -1.64 -9.56
H12 -0.32 -0.80 -0.42
H13 0.44 0.69 -0.62
H14 1.72 -0.18 -0.97
H15 2.31 0.62 -1.01
H16 -0.11 1.30 -0.62
H17 -0.91 0.13 -2.26
H18 2.59 -1.83 0.96
H19 0.77 0.00 0.64
H20 0.61 0.32 1.03
H21 -0.36 -1.20 -0.04
H22 -0.55 0.24 -0.13

Positions:
C1 0.92 3.25 0.91
C2 0.05 2.54 0.59
C3 -0.94 1.73 -0.08
C4 -0.75 0.22 0.26
C5 -1.43 -0.57 0.94
C6 -0.88 -1.99 1.08
C7 0.42 -1.90 0.25
C8 0.75 -0.42 0.06
C9 1.30 -0.01 -1.29
C10 0.33 -0.37 -2.47
N11 -0.34 -0.49 -3.30
H12 1.55 4.02 1.34
H13 -1.06 1.77 -1.14
H14 -1.99 1.97 0.39
H15 -2.53 -0.50 1.36
H16 -1.44 -2.95 1.02
H17 -0.50 -2.05 2.24
H18 1.14 -2.45 0.70
H19 0.11 -2.29 -0.76
H20 1.39 0.00 0.79
H21 1.50 1.10 -1.33
H22 2.27 -0.52 -1.46

O=Cc1ccnc(Cc2ccccc2)n1:

Energy above the relaxed shape: 1.42 eV

Forces:
O1 1.26 3.25 1.31
C2 -0.84 -3.95 -0.05
C3 0.16 2.48 0.51
C4 1.85 0.39 3.64
C5 -2.41 0.80 -7.15
N6 1.22 0.90 1.88
C7 -1.25 -2.27 -4.09
C8 -1.83 1.21 -0.39
C9 1.02 -1.44 2.53
C10 3.92 -1.86 -1.66
C11 -2.03 -0.70 5.73
C12 0.33 0.64 -3.59
C13 -1.92 1.13 3.19
C14 0.68 -0.10 -2.07
N15 0.16 -1.77 2.63
H16 0.02 0.81 -0.69
H17 -0.44 -0.57 -0.36
H18 0.31 -0.80 1.72
H19 1.00 0.17 0.86
H20 -0.24 -0.16 0.47
H21 -1.43 1.41 -1.31
H22 0.94 0.13 -2.74
H23 -0.24 0.33 -0.10
H24 -0.12 -0.01 -0.57
H25 -0.09 0.00 0.30

Positions:
O1 0.57 3.54 3.37
C2 0.14 2.50 3.04
C3 -0.23 2.23 1.63
C4 -0.19 3.28 0.70
C5 -0.54 2.88 -0.49
N6 -1.14 1.70 -0.87
C7 -1.14 0.85 0.16
C8 -1.58 -0.58 -0.20
C9 -0.47 -1.42 -0.67
C10 -0.04 -1.41 -1.95
C11 1.14 -2.15 -2.39
C12 1.79 -2.98 -1.40
C13 1.34 -3.03 -0.14
C14 0.22 -2.24 0.29
N15 -0.69 1.07 1.34
H16 0.02 1.62 3.76
H17 0.26 4.24 0.98
H18 -0.54 3.58 -1.41
H19 -2.39 -0.54 -0.99
H20 -2.01 -1.03 0.67
H21 -0.39 -0.77 -2.67
H22 1.42 -2.12 -3.36
H23 2.65 -3.59 -1.67
H24 1.85 -3.59 0.66
H25 -0.11 -2.27 1.31

C=CC(C=C)OC/C=C/[SiH3]:

Energy above the relaxed shape: 5.50 eV

Forces:
C1 3.18 3.83 -6.35
C2 -5.04 -10.04 0.29
C3 13.71 4.85 3.27
C4 -10.76 1.53 -2.40
C5 13.70 2.84 2.44
O6 -0.75 -2.63 -0.96
C7 -0.23 1.66 2.57
C8 1.24 -2.20 0.74
C9 -1.84 0.70 1.31
Si10 -1.90 4.14 -3.17
H11 -0.28 -0.69 1.42
H12 -1.02 4.53 3.94
H13 0.87 0.67 -0.07
H14 -2.35 0.55 -0.68
H15 1.53 -1.43 0.15
H16 -10.58 -4.69 -2.05
H17 -1.51 -0.83 0.35
H18 0.70 -0.03 -0.25
H19 -0.47 0.52 -2.05
H20 -0.79 1.51 0.26
H21 1.86 -1.20 -1.30
H22 0.12 -0.74 3.20
H23 0.76 -1.77 -1.19
H24 -0.16 -1.05 0.53

Positions:
C1 -0.95 2.56 1.07
C2 -1.24 1.40 1.36
C3 -1.36 0.16 0.30
C4 -2.43 -0.55 0.06
C5 -2.88 -1.73 0.37
O6 -0.63 0.80 -0.84
C7 -0.04 -0.30 -1.69
C8 1.40 -0.57 -1.32
C9 2.14 0.01 -0.34
Si10 3.91 -0.59 0.23
H11 -0.60 2.92 0.06
H12 -1.26 3.20 1.72
H13 -1.85 1.09 2.24
H14 -0.41 -0.48 0.75
H15 -3.30 0.21 -0.27
H16 -3.67 -2.09 0.20
H17 -1.93 -2.27 0.65
H18 -0.76 -1.13 -1.65
H19 0.03 0.15 -2.62
H20 1.87 -1.49 -1.81
H21 1.47 0.77 0.29
H22 3.79 -0.92 1.52
H23 4.11 -1.67 -0.60
H24 4.78 0.63 -0.11

CP(C)(=O)CCc1ccccc1:

Energy above the relaxed shape: 2.52 eV

Forces:
C1 0.46 0.46 1.25
P2 1.58 -1.01 1.12
C3 -0.67 2.37 -2.95
O4 -0.74 0.19 0.20
C5 2.14 0.14 -2.43
C6 -7.17 -2.16 5.80
C7 -0.47 0.03 1.17
C8 4.29 3.39 -8.30
C9 1.92 -0.07 2.16
C10 -3.03 -1.15 -0.29
C11 6.05 1.82 -3.55
C12 -5.09 -0.40 -0.34
H13 -0.31 0.31 0.30
H14 -0.56 -0.88 -1.70
H15 -0.03 0.76 -0.05
H16 -1.15 0.18 0.89
H17 -0.59 -0.83 0.20
H18 1.98 -1.62 1.10
H19 -1.07 -0.38 0.24
H20 -0.16 -0.25 0.15
H21 1.31 2.60 -1.57
H22 4.59 -0.43 -1.34
H23 -2.70 -2.66 5.49
H24 -1.57 -0.10 -0.30
H25 0.49 0.31 0.89
H26 -1.94 -0.91 2.13
H27 2.46 0.29 -0.27

Positions:
C1 -0.09 1.88 0.38
P2 1.23 0.94 1.07
C3 1.63 1.73 2.69
O4 2.44 0.76 0.22
C5 0.52 -0.67 1.62
C6 0.66 -1.68 0.35
C7 -0.26 -1.33 -0.74
C8 -1.71 -1.41 -0.57
C9 -2.49 -1.01 -1.70
C10 -1.88 -0.45 -2.84
C11 -0.56 -0.41 -2.86
C12 0.35 -0.79 -1.85
H13 -0.90 1.91 1.09
H14 -0.44 1.46 -0.50
H15 0.32 2.85 0.17
H16 0.77 1.74 3.30
H17 1.99 2.77 2.48
H18 2.40 1.27 3.17
H19 -0.46 -0.47 1.98
H20 1.19 -0.99 2.42
H21 0.22 -2.76 0.88
H22 1.61 -1.84 0.16
H23 -2.11 -1.79 0.20
H24 -3.52 -1.07 -1.55
H25 -2.48 -0.30 -3.76
H26 0.04 0.00 -3.84
H27 1.37 -0.74 -1.94

C=C[C@H](O/C=C/SC)B(O)O:

Energy above the relaxed shape: 2.18 eV

Forces:
C1 -0.70 -3.41 8.01
C2 1.12 2.17 -0.65
C3 0.21 -0.48 -2.52
O4 -0.15 0.61 0.27
C5 4.61 -1.75 -1.68
C6 -5.22 1.60 3.02
S7 0.32 -0.56 1.10
C8 -2.03 0.15 -1.25
B9 2.60 0.07 -1.16
O10 -6.56 -7.97 3.06
O11 5.45 0.16 -2.50
H12 0.08 0.13 -1.03
H13 -0.90 0.57 -4.20
H14 0.14 0.47 -1.58
H15 0.64 -0.78 1.73
H16 0.11 1.23 -0.98
H17 -0.03 -0.54 -0.20
H18 1.49 0.38 0.50
H19 0.42 -0.61 -0.20
H20 0.29 -0.20 -0.17
H21 3.17 7.55 -1.78
H22 -5.06 1.21 2.23

Positions:
C1 2.47 1.40 -1.15
C2 1.91 0.38 -0.31
C3 1.05 -0.73 -0.83
O4 -0.13 -1.02 -0.09
C5 -1.08 0.00 -0.14
C6 -2.14 -0.13 0.52
S7 -3.37 1.19 0.36
C8 -3.42 1.82 2.11
B9 1.86 -2.17 -0.91
O10 3.23 -2.19 -1.42
O11 1.25 -3.34 -0.51
H12 3.04 2.12 -0.56
H13 2.13 1.42 -2.08
H14 2.08 0.30 0.81
H15 0.73 -0.42 -1.92
H16 -0.80 0.79 -0.75
H17 -2.31 -0.83 1.31
H18 -2.54 2.33 2.33
H19 -4.22 2.60 2.13
H20 -3.71 1.07 2.85
H21 3.58 -1.44 -1.61
H22 0.49 -3.05 -0.17

C[Si](C)(C)[C@@H]1CC[C@@H](CO)CC1:

Energy above the relaxed shape: 3.39 eV

Forces:
C1 1.03 1.57 0.04
Si2 -4.44 -8.29 0.02
C3 1.28 1.24 -1.45
C4 -0.52 2.36 0.28
C5 1.45 0.82 1.19
C6 0.88 0.05 1.12
C7 0.07 0.02 0.10
C8 0.00 -0.04 -0.02
C9 0.04 0.00 0.00
O10 -0.01 0.04 -0.05
C11 0.01 0.00 0.01
C12 -0.16 -0.09 -0.49
H13 0.04 0.11 0.13
H14 0.00 0.18 -0.10
H15 0.17 0.00 -0.03
H16 -0.06 0.09 0.44
H17 -0.17 0.07 0.51
H18 0.63 0.26 -1.31
H19 -0.82 1.25 0.18
H20 0.40 -0.21 -0.05
H21 0.43 -0.27 -0.11
H22 -0.16 0.07 -0.45
H23 -0.01 0.19 0.08
H24 0.11 0.22 0.05
H25 -0.05 0.00 -0.04
H26 0.05 0.01 -0.12
H27 -0.01 0.02 0.00
H28 -0.01 0.00 0.02
H29 0.00 0.00 0.01
H30 -0.01 -0.01 0.02
H31 -0.02 -0.03 0.02
H32 -0.02 0.03 0.00
H33 -0.04 0.16 -0.05
H34 -0.06 0.14 0.03

Positions:
C1 -2.83 -1.50 -0.74
Si2 -1.54 0.56 -0.71
C3 -1.03 0.29 -2.40
C4 -2.99 1.53 -0.47
C5 -0.68 0.02 0.78
C6 0.20 1.27 0.98
C7 1.43 1.27 0.07
C8 2.27 -0.01 0.21
C9 3.02 -0.04 1.53
O10 3.87 -1.17 1.66
C11 1.39 -1.25 0.00
C12 0.17 -1.25 0.92
H13 -3.29 -1.70 0.23
H14 -3.62 -1.45 -1.48
H15 -2.20 -2.36 -0.99
H16 -0.34 -0.51 -2.64
H17 -1.82 0.28 -3.16
H18 -0.51 1.24 -2.49
H19 -2.46 2.48 -0.51
H20 -3.50 1.48 0.50
H21 -3.76 1.55 -1.24
H22 -1.41 0.01 1.59
H23 -0.37 2.18 0.82
H24 0.53 1.30 2.03
H25 2.05 2.14 0.29
H26 1.11 1.36 -0.97
H27 3.03 0.00 -0.58
H28 2.33 -0.10 2.37
H29 3.59 0.89 1.64
H30 4.52 -1.13 0.96
H31 1.07 -1.28 -1.04
H32 1.99 -2.15 0.18
H33 -0.44 -2.14 0.72
H34 0.50 -1.34 1.96